## Calculated tautomeric equilibria (gas phase, 298.15 K, ±0.5 kcal/mol)

tautomer A: tautomer B; ΔH (A to B) (kcal/mol); ΔG (A to B) (kcal/mol)
CC(CCO)C(=N)O: CC(CCO)C(N)=O; -12.5; -11.8
CC(CCO)=C(N)O: CC(CCO)C(N)=O; -21.5; -21.0
CC(CCO)=[N+]([O-])O: CC(CCO)[N+](=O)[O-]; -10.6; -10.6
CC(CCc1ccccc1)=C(O)O: CC(CCc1ccccc1)C(=O)O; -23.0; -22.9
CC(CCc1ccccc1)=C(N)O: CC(CCc1ccccc1)C(N)=O; -22.4; -22.5
CC(CCc1ccccc1)C(=N)O: CC(CCc1ccccc1)C(N)=O; -12.9; -13.3